**Bond strengths, computed (gas phase, 298.15 K, from a machine-learned potential, ±0.6 kcal/mol)**

C=CC(CC(N)=O)C(=O)NCCN

| bond | radicals formed | bond dissociation enthalpy (kcal/mol) |
| --- | --- | --- |
| N-H | C=CC(CC([NH])=O)C(=O)NCCN + [H] (hydrogen atom) | 113.8 |
| C-H | [CH]=CC(CC(N)=O)C(=O)NCCN + [H] (hydrogen atom) | 111.7 |
| N-H | C=CC(CC(N)=O)C(=O)[N]CCN + [H] (hydrogen atom) | 110.9 |
| C-H | C=[C]C(CC(N)=O)C(=O)NCCN + [H] (hydrogen atom) | 109.8 |
| C-N | C=CC(C[C]=O)C(=O)NCCN + [NH2] (amino radical) | 101.7 |
| C-N | C=CC([C]=O)CC(N)=O + [NH]CCN | 101.7 |
| N-H | C=CC(CC(N)=O)C(=O)NCC[NH] + [H] (hydrogen atom) | 100.8 |
| C-N | C=CC(CC(N)=O)C([NH])=O + [CH2]CN | 100.1 |
| C-H | C=CC([CH]C(N)=O)C(=O)NCCN + [H] (hydrogen atom) | 96.7 |
| C-H | C=CC(CC(N)=O)C(=O)NC[CH]N + [H] (hydrogen atom) | 94.0 |
| C-C | [CH]=C (vinyl radical) + NCCNC(=O)[CH]CC(N)=O | 93.5 |
| C-H | C=CC(CC(N)=O)C(=O)N[CH]CN + [H] (hydrogen atom) | 92.8 |
| C-C | [CH2]C(C=C)C(=O)NCCN + N[C]=O | 91.1 |
| C-N | [CH2]CNC(=O)C(C=C)CC(N)=O + [NH2] (amino radical) | 88.5 |
| C-H | C=C[C](CC(N)=O)C(=O)NCCN + [H] (hydrogen atom) | 83.7 |
| C-C | [CH2]NC(=O)C(C=C)CC(N)=O + [CH2]N | 78.6 |
| C-C | C=C[CH]CC(N)=O + NCCN[C]=O | 75.5 |
| C-C | C=C[CH]C(=O)NCCN + [CH2]C(N)=O | 72.4 |

C=CC(CCN)C(=O)NCCc1ccccc1

| bond | radicals formed | bond dissociation enthalpy (kcal/mol) |
| --- | --- | --- |
| C-H | C=CC(CCN)C(=O)NCCc1cc[c]cc1 + [H] (hydrogen atom) | 112.9 |
| C-H | C=CC(CCN)C(=O)NCCc1c[c]ccc1 + [H] (hydrogen atom) | 112.4 |
| C-H | C=CC(CCN)C(=O)NCCc1[c]cccc1 + [H] (hydrogen atom) | 112.4 |
| C-H | [CH]=CC(CCN)C(=O)NCCc1ccccc1 + [H] (hydrogen atom) | 111.2 |
| N-H | C=CC(CCN)C(=O)[N]CCc1ccccc1 + [H] (hydrogen atom) | 108.9 |
| C-H | C=[C]C(CCN)C(=O)NCCc1ccccc1 + [H] (hydrogen atom) | 106.3 |
| C-C | [CH2]CNC(=O)C(C=C)CCN + [c]1ccccc1 (phenyl radical) | 105.9 |
| C-N | C=CC(CCN)C([NH])=O + [CH2]Cc1ccccc1 | 100.7 |
| N-H | C=CC(CC[NH])C(=O)NCCc1ccccc1 + [H] (hydrogen atom) | 100.6 |
| C-N | C=CC([C]=O)CCN + [NH]CCc1ccccc1 | 99.5 |
| C-H | C=CC([CH]CN)C(=O)NCCc1ccccc1 + [H] (hydrogen atom) | 97.7 |
| C-H | C=CC(CCN)C(=O)N[CH]Cc1ccccc1 + [H] (hydrogen atom) | 95.2 |
| C-C | [CH]=C (vinyl radical) + NCC[CH]C(=O)NCCc1ccccc1 | 94.5 |
| C-H | C=CC(CCN)C(=O)NC[CH]c1ccccc1 + [H] (hydrogen atom) | 91.0 |
| C-H | C=CC(C[CH]N)C(=O)NCCc1ccccc1 + [H] (hydrogen atom) | 90.9 |
| C-N | [CH2]CC(C=C)C(=O)NCCc1ccccc1 + [NH2] (amino radical) | 86.6 |
| C-C | [CH2]C(C=C)C(=O)NCCc1ccccc1 + [CH2]N | 83.6 |
| C-H | C=C[C](CCN)C(=O)NCCc1ccccc1 + [H] (hydrogen atom) | 81.3 |
| C-C | C=C[CH]CCN + O=[C]NCCc1ccccc1 | 75.1 |
| C-C | C=C[CH]C(=O)NCCc1ccccc1 + [CH2]CN | 74.7 |
| C-C | [CH2]NC(=O)C(C=C)CCN + [CH2]c1ccccc1 (benzyl radical) | 74.2 |

C=CC(CCc1ccccc1)C(=O)NCC#N

| bond | radicals formed | bond dissociation enthalpy (kcal/mol) |
| --- | --- | --- |
| C-H | C=CC(CCc1cc[c]cc1)C(=O)NCC#N + [H] (hydrogen atom) | 113.1 |
| C-H | C=CC(CCc1c[c]ccc1)C(=O)NCC#N + [H] (hydrogen atom) | 112.6 |
| C-H | C=CC(CCc1[c]cccc1)C(=O)NCC#N + [H] (hydrogen atom) | 112.5 |
| C-H | [CH]=CC(CCc1ccccc1)C(=O)NCC#N + [H] (hydrogen atom) | 111.7 |
| C-C | [CH2]NC(=O)C(C=C)CCc1ccccc1 + [C]#N | 110.0 |
| C-H | C=[C]C(CCc1ccccc1)C(=O)NCC#N + [H] (hydrogen atom) | 108.5 |
| N-H | C=CC(CCc1ccccc1)C(=O)[N]CC#N + [H] (hydrogen atom) | 107.4 |
| C-C | [CH2]CC(C=C)C(=O)NCC#N + [c]1ccccc1 (phenyl radical) | 103.9 |
| C-N | C=CC([C]=O)CCc1ccccc1 + N#CC[NH] | 97.9 |
| C-H | C=CC([CH]Cc1ccccc1)C(=O)NCC#N + [H] (hydrogen atom) | 97.3 |
| C-C | [CH]=C (vinyl radical) + N#CCNC(=O)[CH]CCc1ccccc1 | 93.3 |
| C-H | C=CC(C[CH]c1ccccc1)C(=O)NCC#N + [H] (hydrogen atom) | 87.5 |
| C-N | C=CC(CCc1ccccc1)C([NH])=O + [CH2]C#N | 86.3 |
| C-H | C=CC(CCc1ccccc1)C(=O)N[CH]C#N + [H] (hydrogen atom) | 85.8 |
| C-H | C=C[C](CCc1ccccc1)C(=O)NCC#N + [H] (hydrogen atom) | 83.8 |
| C-C | [CH2]C(C=C)C(=O)NCC#N + [CH2]c1ccccc1 (benzyl radical) | 79.3 |
| C-C | C=C[CH]CCc1ccccc1 + N#CCN[C]=O | 76.1 |
| C-C | C=C[CH]C(=O)NCC#N + [CH2]Cc1ccccc1 | 75.1 |